# Conformers, calculated (isolated molecules, atoms numbered as in the SMILES, hydrogens last, from a machine-learned potential, ±0.1 kcal/mol)

## C[C@H]1C[C@@H](OC(=O)n2ccnn2)CCS1

{"conformer": "1", "shape": "C3-C4-O5-C6 -82°; C4-O5-C6-O7 -1°; O5-C6-N8-C9 179°; C1 on C2 equatorial; O5 on C4 equatorial", "delta_e_kcal_per_mol": 0.00}
{"conformer": "2", "shape": "C3-C4-O5-C6 -155°; C4-O5-C6-O7 1°; O5-C6-N8-C9 -180°; C1 on C2 equatorial; O5 on C4 equatorial", "delta_e_kcal_per_mol": 0.01}
{"conformer": "3", "shape": "C3-C4-O5-C6 -82°; C4-O5-C6-O7 -2°; O5-C6-N8-C9 -1°; C1 on C2 equatorial; O5 on C4 equatorial", "delta_e_kcal_per_mol": 1.37}
{"conformer": "4", "shape": "C3-C4-O5-C6 -155°; C4-O5-C6-O7 2°; O5-C6-N8-C9 1°; C1 on C2 equatorial; O5 on C4 equatorial", "delta_e_kcal_per_mol": 1.40}
{"conformer": "5", "shape": "C3-C4-O5-C6 65°; C4-O5-C6-O7 0°; O5-C6-N8-C9 -180°; C1 on C2 equatorial; O5 on C4 equatorial", "delta_e_kcal_per_mol": 2.44}

## CP(C)[C@]12CCCC[C@@H]1COCC2

{"conformer": "1", "shape": "C1-P2-C4-C5 -148°; P2 on C4 axial; C13 on C4 equatorial; C10 on C9 equatorial; P2 on C4 axial; C5 on C4 equatorial; C8 on C9 equatorial", "delta_e_kcal_per_mol": 0.00}
{"conformer": "2", "shape": "C1-P2-C4-C5 166°; P2 on C4 axial; C13 on C4 equatorial; C10 on C9 equatorial; P2 on C4 axial; C5 on C4 equatorial; C8 on C9 equatorial", "delta_e_kcal_per_mol": 1.29}
{"conformer": "3", "shape": "C1-P2-C4-C5 -53°", "delta_e_kcal_per_mol": 1.61}
{"conformer": "4", "shape": "C1-P2-C4-C5 -61°", "delta_e_kcal_per_mol": 4.09}
{"conformer": "5", "shape": "C1-P2-C4-C5 176°", "delta_e_kcal_per_mol": 5.84}

## N#CCCCCOC(F)(F)F

{"conformer": "1", "shape": "C2-C3-C4-C5 54°; C3-C4-C5-C6 55°; C4-C5-C6-O7 55°; C5-C6-O7-C8 -179°; C6-O7-C8-F9 59°", "delta_e_kcal_per_mol": 0.00}
{"conformer": "2", "shape": "C2-C3-C4-C5 -62°; C3-C4-C5-C6 178°; C4-C5-C6-O7 62°; C5-C6-O7-C8 -178°; C6-O7-C8-F9 60°", "delta_e_kcal_per_mol": 0.04}
{"conformer": "3", "shape": "C2-C3-C4-C5 -60°; C3-C4-C5-C6 -176°; C4-C5-C6-O7 -62°; C5-C6-O7-C8 178°; C6-O7-C8-F9 59°", "delta_e_kcal_per_mol": 0.65}
{"conformer": "4", "shape": "C2-C3-C4-C5 -179°; C3-C4-C5-C6 179°; C4-C5-C6-O7 63°; C5-C6-O7-C8 -179°; C6-O7-C8-F9 61°", "delta_e_kcal_per_mol": 0.95}
{"conformer": "5", "shape": "C2-C3-C4-C5 -64°; C3-C4-C5-C6 179°; C4-C5-C6-O7 177°; C5-C6-O7-C8 -179°; C6-O7-C8-F9 59°", "delta_e_kcal_per_mol": 1.16}

## CCO[C@H]1[C@@H](N)CS[C@H]([Si](C)(C)C)N1CNc1ncccn1

{"conformer": "1", "shape": "C1-C2-O3-C4 -65°; C2-O3-C4-C5 176°; C4-C5-N6-H30 47°; S8-C9-Si10-C11 -56°; C9-N14-C15-N16 -67°; O3 on C4 axial; N6 on C5 equatorial; Si10 on C9 equatorial; C15 on N14 axial", "delta_e_kcal_per_mol": 0.00}
{"conformer": "2", "shape": "C1-C2-O3-C4 -71°; C2-O3-C4-C5 171°; C4-C5-N6-H30 86°; S8-C9-Si10-C11 -53°; C9-N14-C15-N16 -73°", "delta_e_kcal_per_mol": 2.61}
{"conformer": "3", "shape": "C1-C2-O3-C4 -72°; C2-O3-C4-C5 174°; C4-C5-N6-H30 -55°; S8-C9-Si10-C11 -51°; C9-N14-C15-N16 -73°", "delta_e_kcal_per_mol": 2.67}
{"conformer": "4", "shape": "C1-C2-O3-C4 179°; C2-O3-C4-C5 169°; C4-C5-N6-H30 84°; S8-C9-Si10-C11 50°; C9-N14-C15-N16 159°", "delta_e_kcal_per_mol": 3.08}
{"conformer": "5", "shape": "C1-C2-O3-C4 102°; C2-O3-C4-C5 164°; C4-C5-N6-H30 84°; S8-C9-Si10-C11 -68°; C9-N14-C15-N16 157°", "delta_e_kcal_per_mol": 4.46}

## CCO[C@H]1[C@@H](N)CS[C@@H]([Si](C)(C)C)N1CNc1ncccn1

{"conformer": "1", "shape": "C1-C2-O3-C4 -88°; C2-O3-C4-C5 158°; C4-C5-N6-H30 -43°; S8-C9-Si10-C11 -83°; C9-N14-C15-N16 -144°; O3 on C4 equatorial; N6 on C5 axial; Si10 on C9 equatorial; C15 on N14 axial", "delta_e_kcal_per_mol": 0.00}
{"conformer": "2", "shape": "C1-C2-O3-C4 -84°; C2-O3-C4-C5 161°; C4-C5-N6-H30 -52°; S8-C9-Si10-C11 28°; C9-N14-C15-N16 -5°; O3 on C4 equatorial; N6 on C5 axial; Si10 on C9 equatorial; C15 on N14 axial; hydrogen bond N6-H···N18 2.12 Å", "delta_e_kcal_per_mol": 2.69}
{"conformer": "3", "shape": "C1-C2-O3-C4 177°; C2-O3-C4-C5 77°; C4-C5-N6-H30 -58°; S8-C9-Si10-C11 -56°; C9-N14-C15-N16 158°; hydrogen bond N16-H···O3 2.14 Å", "delta_e_kcal_per_mol": 3.97}
{"conformer": "4", "shape": "C1-C2-O3-C4 174°; C2-O3-C4-C5 66°; C4-C5-N6-H30 49°; S8-C9-Si10-C11 63°; C9-N14-C15-N16 158°; hydrogen bond N16-H···O3 2.14 Å", "delta_e_kcal_per_mol": 5.18}
{"conformer": "5", "shape": "C1-C2-O3-C4 -174°; C2-O3-C4-C5 93°; C4-C5-N6-H30 -55°; S8-C9-Si10-C11 -66°; C9-N14-C15-N16 -71°", "delta_e_kcal_per_mol": 6.54}

## O[C@H]1C=CC1

{"conformer": "1", "shape": "H6-O1-C2-C3 -43°", "delta_e_kcal_per_mol": 0.00}
{"conformer": "2", "shape": "H6-O1-C2-C3 178°", "delta_e_kcal_per_mol": 1.01}